Bond dissociation enthalpy by substituent (calculated, isolated molecules, 298.15 K, ±0.6 kcal/mol)

substituent,molecule,product,bond dissociation enthalpy (kcal/mol)
phenyl,NCC1CCN(c2ccccc2)CC1,NCC1[CH]CN(c2ccccc2)CC1 + [H],96.1
fluoro,NCC1CCN(F)CC1,NCC1[CH]CN(F)CC1 + [H],99.7
hydroxy,NCC1CCN(O)CC1,NCC1[CH]CN(O)CC1 + [H],100.0
aminomethyl,NCC1CCN(CN)CC1,NCC1[CH]CN(CN)CC1 + [H],100.0
vinyl,C=CN1CCC(CN)CC1,C=CN1C[CH]C(CN)CC1 + [H],100.1
chloro,NCC1CCN(Cl)CC1,NCC1[CH]CN(Cl)CC1 + [H],100.3
cyclopropyl,NCC1CCN(C2CC2)CC1,NCC1[CH]CN(C2CC2)CC1 + [H],100.3
nitro,NCC1CCN([N+](=O)[O-])CC1,NCC1[CH]CN([N+](=O)[O-])CC1 + [H],100.3
acetoxy,CC(=O)ON1CCC(CN)CC1,CC(=O)ON1C[CH]C(CN)CC1 + [H],100.3
methyl,CN1CCC(CN)CC1,CN1C[CH]C(CN)CC1 + [H],100.4
acetamido,CC(=O)NN1CCC(CN)CC1,CC(=O)NN1C[CH]C(CN)CC1 + [H],100.4
methylthio,CSN1CCC(CN)CC1,CSN1C[CH]C(CN)CC1 + [H],100.4
mercapto,NCC1CCN(S)CC1,NCC1[CH]CN(S)CC1 + [H],100.4
methoxy,CON1CCC(CN)CC1,CON1C[CH]C(CN)CC1 + [H],100.5
amino,NCC1CCN(N)CC1,NCC1[CH]CN(N)CC1 + [H],100.5
isopropyl,CC(C)N1CCC(CN)CC1,CC(C)N1C[CH]C(CN)CC1 + [H],100.6
cyano,N#CN1CCC(CN)CC1,N#CN1C[CH]C(CN)CC1 + [H],100.6
acetyl,CC(=O)N1CCC(CN)CC1,CC(=O)N1C[CH]C(CN)CC1 + [H],100.6
dimethylamino,CN(C)N1CCC(CN)CC1,CN(C)N1C[CH]C(CN)CC1 + [H],100.7
carbamoyl,NCC1CCN(C(N)=O)CC1,NCC1[CH]CN(C(N)=O)CC1 + [H],100.8